Calculated bond strengths (isolated molecules, 298.15 K, from a machine-learned potential, ±0.5 kcal/mol)

O=C1CCC(Cl)CC1[N+](=O)[O-]:

bond: radicals formed; bond dissociation enthalpy (kcal/mol)
- C-H: O=C1CCC(Cl)[CH]C1[N+](=O)[O-] + hydrogen atom ([H]); 99.8
- C-H: O=C1C[CH]C(Cl)CC1[N+](=O)[O-] + hydrogen atom ([H]); 98.6
- C-H: O=C1CC[C](Cl)CC1[N+](=O)[O-] + hydrogen atom ([H]); 97.9
- C-H: O=C1CCC(Cl)C[C]1[N+](=O)[O-] + hydrogen atom ([H]); 95.0
- C-H: O=C1[CH]CC(Cl)CC1[N+](=O)[O-] + hydrogen atom ([H]); 92.8
- C-Cl: O=C1CC[CH]CC1[N+](=O)[O-] + chlorine atom ([Cl]); 85.1
- C-N: O=C1[CH]CC(Cl)CC1 + O=[N+][O-]; 50.2

O=C1CCC(F)CC1C(F)(F)F:

- C-F: O=C1CCC(F)CC1[C](F)F + fluorine atom ([F]); 126.4
- C-F: O=C1CC[CH]CC1C(F)(F)F + fluorine atom ([F]); 115.1
- C-H: O=C1CCC(F)[CH]C1C(F)(F)F + hydrogen atom ([H]); 101.0
- C-H: O=C1CC[C](F)CC1C(F)(F)F + hydrogen atom ([H]); 100.4
- C-H: O=C1C[CH]C(F)CC1C(F)(F)F + hydrogen atom ([H]); 100.2
- C-H: O=C1CCC(F)C[C]1C(F)(F)F + hydrogen atom ([H]); 94.7
- C-H: O=C1[CH]CC(F)CC1C(F)(F)F + hydrogen atom ([H]); 92.5
- C-C: O=C1[CH]CC(F)CC1 + F[C](F)F; 89.0

O=C1CCC(F)CC1C1CC1:

- C-F: O=C1CC[CH]CC1C1CC1 + fluorine atom ([F]); 115.3
- C-H: O=C1CCC(F)CC1C1[CH]C1 + hydrogen atom ([H]); 109.0
- C-H: O=C1CCC(F)CC1[C]1CC1 + hydrogen atom ([H]); 106.4
- C-H: O=C1CCC(F)[CH]C1C1CC1 + hydrogen atom ([H]); 100.1
- C-H: O=C1C[CH]C(F)CC1C1CC1 + hydrogen atom ([H]); 99.8
- C-H: O=C1CC[C](F)CC1C1CC1 + hydrogen atom ([H]); 99.4
- C-H: O=C1[CH]CC(F)CC1C1CC1 + hydrogen atom ([H]); 93.2
- C-C: O=C1[CH]CC(F)CC1 + [CH]1CC1; 90.6
- C-H: O=C1CCC(F)C[C]1C1CC1 + hydrogen atom ([H]); 86.2